Bond dissociation enthalpies (computed, gas phase, 298.15 K, some bonds left out, ±0.6 kcal/mol)

CN(C)c1nc(S)cc(C(F)(F)F)n1:

bond	radicals formed	bond dissociation enthalpy (kcal/mol)
C-N	[CH3] (methyl radical) + C[N]c1nc(S)cc(C(F)(F)F)n1	85.1
C-N	C[N]C + FC(F)(F)c1cc(S)n[c]n1	105.7
C-S	CN(C)c1n[c]cc(C(F)(F)F)n1 + [SH] (sulfanyl radical)	85.0
C-C	CN(C)c1n[c]cc(S)n1 + F[C](F)F	103.0
C-F	CN(C)c1nc(S)cc([C](F)F)n1 + [F] (fluorine atom)	119.3
C-H	[CH2]N(C)c1nc(S)cc(C(F)(F)F)n1 + [H] (hydrogen atom)	91.8
S-H	CN(C)c1nc([S])cc(C(F)(F)F)n1 + [H] (hydrogen atom)	89.3
C-H	CN(C)c1nc(S)[c]c(C(F)(F)F)n1 + [H] (hydrogen atom)	117.5

CSC1CCCC(CCC2CS2)O1:

bond	radicals formed	bond dissociation enthalpy (kcal/mol)
C-S	[CH3] (methyl radical) + [S]C1CCCC(CCC2CS2)O1	74.8
C-S	C[S] + [CH]1CCCC(CCC2CS2)O1	72.1
C-C	CSC1CCC[CH]O1 + [CH2]CC1CS1	89.7
C-C	[CH2]CC1CCCC(SC)O1 + [CH]1CS1	93.4
C-H	[CH2]SC1CCCC(CCC2CS2)O1 + [H] (hydrogen atom)	94.1
C-H	CS[C]1CCCC(CCC2CS2)O1 + [H] (hydrogen atom)	93.3
C-H	CSC1[CH]CCC(CCC2CS2)O1 + [H] (hydrogen atom)	98.9
C-H	CSC1C[CH]CC(CCC2CS2)O1 + [H] (hydrogen atom)	99.1
C-H	CSC1CC[CH]C(CCC2CS2)O1 + [H] (hydrogen atom)	100.5
C-H	CSC1CCC[C](CCC2CS2)O1 + [H] (hydrogen atom)	95.7
C-H	CSC1CCCC([CH]CC2CS2)O1 + [H] (hydrogen atom)	100.7
C-H	CSC1CCCC(CC[C]2CS2)O1 + [H] (hydrogen atom)	100.2
C-H	CSC1CCCC(CCC2[CH]S2)O1 + [H] (hydrogen atom)	101.3